**Computed conformers (gas phase, atoms numbered as in the SMILES, hydrogens last, from a machine-learned potential, ±0.004 eV)**

**CC(C)(C)[C@H]1CC[C@H](C(=O)O)C1**

conformer: shape | relative energy (eV)
1: C1-C2-C5-C6 65°; C7-C8-C9-O10 -98°; C8-C9-O11-H28 -177° | 0.000
2: C1-C2-C5-C6 60°; C7-C8-C9-O10 -20°; C8-C9-O11-H28 177° | 0.006
3: C1-C2-C5-C6 175°; C7-C8-C9-O10 -9°; C8-C9-O11-H28 178° | 0.007
4: C1-C2-C5-C6 180°; C7-C8-C9-O10 -108°; C8-C9-O11-H28 2° | 0.203
5: C1-C2-C5-C6 60°; C7-C8-C9-O10 -15°; C8-C9-O11-H28 -2° | 0.207

**CC(C)(C)[C@H]1CC[C@@H](C(=O)O)C1**

1: C1-C2-C5-C6 -178°; C7-C8-C9-O10 98°; C8-C9-O11-H28 177° | 0.000
2: C1-C2-C5-C6 -57°; C7-C8-C9-O10 10°; C8-C9-O11-H28 -178° | 0.014
3: C1-C2-C5-C6 -58°; C7-C8-C9-O10 15°; C8-C9-O11-H28 -177° | 0.015
4: C1-C2-C5-C6 -178°; C7-C8-C9-O10 101°; C8-C9-O11-H28 -2° | 0.200
5: C1-C2-C5-C6 -57°; C7-C8-C9-O10 9°; C8-C9-O11-H28 2° | 0.212

**C=CC/C(=C/C(N)=O)C1CC1**

1: C1-C2-C3-C4 115°; C2-C3-C4-C5 0°; C4-C5-C6-N7 175°; C5-C6-N7-H18 -172°; C3-C4-C9-C10 52° | 0.000
2: C1-C2-C3-C4 -131°; C2-C3-C4-C5 -96°; C4-C5-C6-N7 35°; C5-C6-N7-H18 169°; C3-C4-C9-C10 -9° | 0.060
3: C1-C2-C3-C4 -128°; C2-C3-C4-C5 -105°; C4-C5-C6-N7 -27°; C5-C6-N7-H18 -169°; C3-C4-C9-C10 2° | 0.061
4: C1-C2-C3-C4 -114°; C2-C3-C4-C5 -116°; C4-C5-C6-N7 -43°; C5-C6-N7-H18 18°; C3-C4-C9-C10 137° | 0.071
5: C1-C2-C3-C4 116°; C2-C3-C4-C5 114°; C4-C5-C6-N7 -162°; C5-C6-N7-H18 17°; C3-C4-C9-C10 -119° | 0.091

**O=C(N[C@H]1OO[C@H]2CCCC[C@H]12)c1cc2c(nn1)CCCC2**

1: O1-C2-N3-C4 8°; C2-N3-C4-O5 92°; O1-C2-C13-C14 0°; O6 on C7 equatorial; C4 on C12 equatorial | 0.000
2: O1-C2-N3-C4 5°; C2-N3-C4-O5 159°; O1-C2-C13-C14 0°; O6 on C7 equatorial; C4 on C12 equatorial | 0.046
3: O1-C2-N3-C4 7°; C2-N3-C4-O5 92°; O1-C2-C13-C14 -1°; O6 on C7 equatorial; C4 on C12 equatorial | 0.114
4: O1-C2-N3-C4 -9°; C2-N3-C4-O5 -67°; O1-C2-C13-C14 0°; O6 on C7 equatorial; C4 on C12 equatorial | 0.119
5: O1-C2-N3-C4 -9°; C2-N3-C4-O5 -69°; O1-C2-C13-C14 -3°; O6 on C7 equatorial; C4 on C12 equatorial; hydrogen bond N3-H···N18 2.14 Å | 0.120

**O=C(N[C@H]1OO[C@H]2CCCC[C@@H]12)c1cc2c(nn1)CCCC2**

1: O1-C2-N3-C4 3°; C2-N3-C4-O5 159°; O1-C2-C13-C14 -2°; O6 on C7 axial; C4 on C12 equatorial | 0.000
2: O1-C2-N3-C4 3°; C2-N3-C4-O5 146°; O1-C2-C13-C14 -2°; O6 on C7 axial; C4 on C12 equatorial | 0.003
3: O1-C2-N3-C4 8°; C2-N3-C4-O5 97°; O1-C2-C13-C14 -2° | 0.105
4: O1-C2-N3-C4 4°; C2-N3-C4-O5 104°; O1-C2-C13-C14 1° | 0.107
5: O1-C2-N3-C4 0°; C2-N3-C4-O5 164°; O1-C2-C13-C14 -3° | 0.198

**O=C(N[C@H]1OO[C@@H]2CCCC[C@H]21)c1cc2c(nn1)CCCC2**

1: O1-C2-N3-C4 6°; C2-N3-C4-O5 149°; O1-C2-C13-C14 -1°; O6 on C7 equatorial; C4 on C12 equatorial | 0.000
2: O1-C2-N3-C4 5°; C2-N3-C4-O5 145°; O1-C2-C13-C14 -3°; O6 on C7 equatorial; C4 on C12 equatorial | 0.002
3: O1-C2-N3-C4 -13°; C2-N3-C4-O5 -63°; O1-C2-C13-C14 -1°; O6 on C7 equatorial; C4 on C12 equatorial; hydrogen bond N3-H···N18 2.12 Å | 0.095
4: O1-C2-N3-C4 7°; C2-N3-C4-O5 150°; O1-C2-C13-C14 -1°; O6 on C7 equatorial; C4 on C12 equatorial | 0.116
5: O1-C2-N3-C4 6°; C2-N3-C4-O5 153°; O1-C2-C13-C14 2°; O6 on C7 equatorial; C4 on C12 equatorial | 0.116